## Isomers (calculated, gas phase, 298.15 K)

### C9H9ClF3N3O (±3 kJ/mol)

isomer,enthalpy above the lowest of these (kJ/mol)
O=C[C@]1(Cl)CCc2nn[nH]c2C[C@H]1C(F)(F)F,0.0
CN(C)c1nc(/C=N/O)cc(C(F)(F)F)c1Cl,104.0

### C7H9NO2 (±0.8 kJ/mol)

isomer,enthalpy above the lowest of these (kJ/mol)
CC[C@H]1C[C@H](C#N)OC1=O,0.0
CC[C@H]1C[C@@H](C#N)OC1=O,2.4

### C10H12FNO (±2 kJ/mol)

isomer,enthalpy above the lowest of these (kJ/mol)
CC[C@H](F)NC(=O)c1ccccc1,0.0
CCC(=N)OCc1ccc(F)cc1,91.1
F[C@H]1CN(c2ccccc2)CCO1,113.7
CN(C)CC(=O)c1cccc(F)c1,128.6
CN(C)c1cccc(C(=O)CF)c1,133.2
FN1CCO[C@H](c2ccccc2)C1,282.3

### C10H9F3N2O (±3 kJ/mol)

isomer,enthalpy above the lowest of these (kJ/mol)
N#Cc1ccc(C[C@H](N)OC(F)(F)F)cc1,0.0
NC(=O)/C=N/Cc1ccc(C(F)(F)F)cc1,3.4
N#C[C@](N)(O)Cc1ccc(C(F)(F)F)cc1,24.3
N[C@H]1C(=O)N[C@@H]1c1ccc(C(F)(F)F)cc1,32.4
Nc1ccc(CC(=O)/N=C/C(F)(F)F)cc1,51.4
C#Cc1ccnc(N[C@H](C)OC(F)(F)F)c1,151.8